Conformers (computed, gas phase, atoms numbered as in the SMILES, hydrogens last, machine-learned potential, ±0.004 eV)

FC(F)(F)Oc1nnc(S)[nH]1

| conformer | shape | ΔE (eV) |
| --- | --- | --- |
| 1 | F1-C2-O5-C6 62°; C2-O5-C6-N7 0°; N8-C9-S10-H12 2° | 0.000 |
| 2 | F1-C2-O5-C6 60°; C2-O5-C6-N7 5°; N8-C9-S10-H12 91° | 0.018 |
| 3 | F1-C2-O5-C6 177°; C2-O5-C6-N7 -103°; N8-C9-S10-H12 1° | 0.023 |
| 4 | F1-C2-O5-C6 179°; C2-O5-C6-N7 95°; N8-C9-S10-H12 -86° | 0.050 |

FC(F)(F)Oc1nnc(SCCO[C@@H]2CCSC2)s1

| conformer | shape | ΔE (eV) |
| --- | --- | --- |
| 1 | F1-C2-O5-C6 -179°; C2-O5-C6-N7 -2°; N8-C9-S10-C11 9°; C9-S10-C11-C12 66°; S10-C11-C12-O13 52° | 0.000 |
| 2 | F1-C2-O5-C6 -179°; C2-O5-C6-N7 -2°; N8-C9-S10-C11 3°; C9-S10-C11-C12 77°; S10-C11-C12-O13 66° | 0.066 |
| 3 | F1-C2-O5-C6 180°; C2-O5-C6-N7 0°; N8-C9-S10-C11 -1°; C9-S10-C11-C12 -80°; S10-C11-C12-O13 -66° | 0.066 |
| 4 | F1-C2-O5-C6 -180°; C2-O5-C6-N7 0°; N8-C9-S10-C11 0°; C9-S10-C11-C12 -80°; S10-C11-C12-O13 -67° | 0.067 |
| 5 | F1-C2-O5-C6 62°; C2-O5-C6-N7 -1°; N8-C9-S10-C11 5°; C9-S10-C11-C12 76°; S10-C11-C12-O13 64° | 0.068 |

FC(F)(F)Oc1nnc[nH]1

| conformer | shape | ΔE (eV) |
| --- | --- | --- |
| 1 | F1-C2-O5-C6 61°; C2-O5-C6-N7 0° | 0.000 |
| 2 | F1-C2-O5-C6 60°; C2-O5-C6-N7 179° | 0.092 |